# Computed electron affinities of radicals (isolated molecules, 298.15 K, machine-learned potential, ±2 kJ/mol)

radical                anion                   electron affinity (kJ/mol)
CC1CCC([NH])C1         CC1CCC([NH-])C1         83.6
CC1CCC([O])C1          CC1CCC([O-])C1          182.7
CCC1CC[C](C(C)=O)C1    CCC1CC[C-](C(C)=O)C1    137.6
[CH2]C(=O)C1CCC(CC)C1  [CH2-]C(=O)C1CCC(CC)C1  185.5
CCC1CC[C](C(N)=O)C1    CCC1CC[C-](C(N)=O)C1    121.1
CCC1CCC(C([NH])=O)C1   CCC1CCC(C([NH-])=O)C1   276.8
CCC1CCC([CH]C(=O)O)C1  CCC1CCC([CH-]C(=O)O)C1  169.2
CCC1CCC(CC([O])=O)C1   CCC1CCC(CC(=O)[O-])C1   329.9